Geometry, computed (gas phase, Å, at the energy minimum)

**NS(=O)(=O)C1Cc2ccccc2C1, C9H11NO2S**

Rotational constants (GHz): 2.083, 0.394, 0.358

24
NS(=O)(=O)C1Cc2ccccc2C1 C9H11NO2S
N 3.5995 -0.5071 -0.8277
S 2.2053 -1.1902 -1.3805
O 2.2265 -1.1366 -2.8085
O 2.0294 -2.4275 -0.6852
C 0.9684 -0.0545 -0.8233
C -0.4378 -0.5221 -1.2453
C -1.3026 0.0885 -0.1734
C -2.6758 0.2882 -0.1765
C -3.2744 0.8616 0.9427
C -2.5072 1.2248 2.0471
C -1.1296 1.0195 2.0495
C -0.5350 0.4510 0.9319
C 0.9162 0.1144 0.7036
H 4.1952 -0.2322 -1.5954
H 4.0678 -1.1230 -0.1788
H 1.2076 0.8948 -1.3027
H -0.6914 -0.2036 -2.2534
H -0.5003 -1.6125 -1.2097
H -3.2735 0.0090 -1.0338
H -4.3417 1.0316 0.9526
H -2.9853 1.6713 2.9073
H -0.5366 1.3033 2.9086
H 1.1699 -0.8278 1.1954
H 1.6053 0.8790 1.0553

**NS(=O)(=O)[C@H]1Cc2nc(/C=N/O)c(COc3cnon3)nc2C1, C11H12N6O5S**

Rotational constants (GHz): 0.334, 0.194, 0.142

35
NS(=O)(=O)[C@H]1Cc2nc(/C=N/O)c(COc3cnon3)nc2C1 C11H12N6O5S
N 0.2973 2.5869 -0.5686
S -1.0685 3.4552 -0.3239
O -1.3968 4.1017 -1.5546
O -0.9258 4.1852 0.8952
C -2.3049 2.1976 -0.0339
C -2.4498 1.2550 -1.2489
C -1.6025 0.0802 -0.8598
N -1.1692 -0.8745 -1.6577
C -0.3228 -1.7649 -1.1011
C 0.1075 -2.8175 -2.0206
N 0.6960 -3.8687 -1.5945
O 0.9950 -4.7218 -2.6531
C 0.1029 -1.6414 0.2313
C 1.2271 -2.4717 0.8065
O 1.7845 -1.8558 1.9708
C 2.3258 -0.6596 1.7728
C 2.7553 0.2175 2.8091
N 3.2142 1.3026 2.2671
O 3.0862 1.1317 0.9122
N 2.5347 -0.1008 0.6159
N -0.4093 -0.7077 1.0426
C -1.2635 0.1331 0.4925
C -1.9036 1.3095 1.1634
H 0.6761 2.7110 -1.4951
H 0.9840 2.6832 0.1661
H -3.2035 2.7813 0.1570
H -3.4927 0.9581 -1.3717
H -2.1297 1.7170 -2.1807
H -0.1260 -2.6826 -3.0722
H 1.4050 -5.4717 -2.2155
H 0.8810 -3.4457 1.1389
H 2.0025 -2.6183 0.0568
H 2.7301 0.0807 3.8746
H -2.7945 1.0020 1.7141
H -1.2420 1.8132 1.8651

**NS(=O)(=O)[C@H]1Cc2nc(/C=N\O)c(COc3cnon3)nc2C1, C11H12N6O5S**

Rotational constants (GHz): 0.379, 0.133, 0.111

35
NS(=O)(=O)[C@H]1Cc2nc(/C=N\O)c(COc3cnon3)nc2C1 C11H12N6O5S
N 2.8392 -3.5898 2.6206
S 1.8538 -3.8566 1.3303
O 2.4810 -4.8210 0.4845
O 0.5283 -4.0482 1.8296
C 1.9024 -2.3019 0.4831
C 1.0451 -2.3567 -0.8020
C 0.5730 -0.9375 -0.9179
N 0.0288 -0.3786 -1.9841
C -0.3320 0.9083 -1.8384
C -0.9242 1.5079 -3.0534
N -0.5743 2.5857 -3.6424
O 0.4764 3.2311 -2.9752
C -0.1937 1.5870 -0.6231
C -0.6904 2.9941 -0.4181
O -1.4197 3.1101 0.8113
C -2.5869 2.4765 0.8271
C -3.4673 2.4162 1.9431
N -4.5136 1.7287 1.6013
O -4.3141 1.3524 0.3025
N -3.1075 1.8230 -0.1725
N 0.3581 1.0039 0.4504
C 0.7475 -0.2477 0.2830
C 1.3721 -1.1256 1.3268
H 3.6593 -4.1776 2.5787
H 2.3353 -3.6891 3.4901
H 2.9498 -2.1440 0.2274
H 0.1881 -3.0218 -0.6726
H 1.6085 -2.6957 -1.6666
H -1.7026 0.9528 -3.5588
H 0.6524 3.9772 -3.5528
H 0.1454 3.6779 -0.3106
H -1.3207 3.3135 -1.2443
H -3.3596 2.8376 2.9257
H 0.6063 -1.4656 2.0273
H 2.1559 -0.6264 1.8900

**NS(=O)(=O)[C@H]1Cc2nc[nH]c2C[C@@H]1S(=O)(=O)c1ccccc1, C13H15N3O4S2**

Rotational constants (GHz): 0.401, 0.232, 0.191

37
NS(=O)(=O)[C@H]1Cc2nc[nH]c2C[C@@H]1S(=O)(=O)c1ccccc1 C13H15N3O4S2
N 0.6569 -3.7568 -2.0918
S 1.0348 -3.1960 -0.5949
O 0.0050 -3.6326 0.2944
O 2.4101 -3.4883 -0.3353
C 0.9095 -1.4194 -0.8161
C -0.5426 -1.0051 -1.1013
C -1.2585 -0.6607 0.1549
N -2.5942 -0.3330 0.2305
C -2.8063 -0.0858 1.5003
N -1.6744 -0.2334 2.2464
C -0.6720 -0.6006 1.3820
C 0.7557 -0.8517 1.7012
C 1.5696 -0.7590 0.4052
S 2.1389 0.9183 0.0495
O 2.8128 0.8505 -1.2159
O 2.8303 1.3447 1.2320
C 0.7283 1.9560 -0.1476
C 0.2862 2.2613 -1.4296
C -0.8411 3.0604 -1.5822
C -1.5088 3.5418 -0.4623
C -1.0402 3.2532 0.8170
C 0.0893 2.4641 0.9807
H -0.1236 -4.3961 -2.0534
H 1.4644 -4.1474 -2.5553
H 1.5434 -1.2282 -1.6825
H -1.0584 -1.8085 -1.6284
H -0.5401 -0.1495 -1.7777
H -3.7487 0.1943 1.9375
H -1.5971 -0.1141 3.2394
H 1.1566 -0.1396 2.4243
H 0.8901 -1.8519 2.1196
H 2.5456 -1.2301 0.5541
H 0.8315 1.8852 -2.2834
H -1.1962 3.3047 -2.5728
H -2.3912 4.1532 -0.5853
H -1.5508 3.6482 1.6834
H 0.4854 2.2519 1.9633

**NS(=O)(=O)[C@H]1Cc2nn[nH]c2[C@H]1Cl, C5H7ClN4O2S**

Rotational constants (GHz): 1.284, 0.460, 0.384

20
NS(=O)(=O)[C@H]1Cc2nn[nH]c2[C@H]1Cl C5H7ClN4O2S
N 2.5605 -0.7774 0.5416
S 2.0344 0.7604 0.7050
O 1.9460 1.1175 2.0837
O 2.7930 1.5342 -0.2247
C 0.3677 0.7439 0.0873
C 0.1907 0.1835 -1.3457
C -1.2586 -0.1738 -1.2878
N -2.2336 -0.5618 -2.1460
N -3.3066 -0.8091 -1.4409
N -3.0174 -0.5878 -0.1380
C -1.7432 -0.1766 -0.0162
C -0.7232 0.1270 1.0120
Cl -0.2495 -1.3932 1.8615
H 2.5091 -1.3082 1.3982
H 3.4625 -0.8003 0.0892
H 0.1448 1.8140 0.0631
H 0.8151 -0.6950 -1.5065
H 0.4442 0.9334 -2.0898
H -3.7315 -0.7433 0.5508
H -1.0045 0.8124 1.8032

**NS(=O)(=O)[C@H]1Cc2nn[nH]c2[C@@H]1Cl, C5H7ClN4O2S**

Rotational constants (GHz): 0.954, 0.527, 0.407

20
NS(=O)(=O)[C@H]1Cc2nn[nH]c2[C@@H]1Cl C5H7ClN4O2S
N 2.1242 0.4817 -0.4009
S 1.0808 1.0142 -1.5522
O 1.0307 2.4367 -1.4378
O 1.3797 0.3651 -2.7868
C -0.4890 0.3706 -1.0007
C -0.4579 -1.1833 -0.8837
C -0.5477 -1.3657 0.5927
N -0.4853 -2.3895 1.4782
N -0.6658 -1.8907 2.6734
N -0.8412 -0.5542 2.5497
C -0.7681 -0.2013 1.2551
C -0.8755 0.9826 0.3809
Cl -2.5508 1.6373 0.3552
H 2.7171 -0.2650 -0.7328
H 2.6466 1.2487 -0.0033
H -1.1753 0.7159 -1.7720
H 0.4460 -1.5980 -1.3261
H -1.3054 -1.6227 -1.4069
H -1.0178 -0.0091 3.3743
H -0.2454 1.8266 0.6439